Bond lengths and angles, calculated (gas phase, atoms numbered as in the SMILES, hydrogens last)

c1cnc2ccc(Oc3cnc4nccnc4c3)nc2c1:

| bond | length (Å) |
| --- | --- |
| C1:C2 | 1.411 |
| C2:N3 | 1.316 |
| N3:C4 | 1.357 |
| C4:C5 | 1.421 |
| C5:C6 | 1.361 |
| C6:C7 | 1.421 |
| C7-O8 | 1.363 |
| O8-C9 | 1.381 |
| C9:C10 | 1.419 |
| C10:N11 | 1.307 |
| N11:C12 | 1.361 |
| C12:N13 | 1.356 |
| N13:C14 | 1.312 |
| C14:C15 | 1.416 |
| C15:N16 | 1.311 |
| N16:C17 | 1.359 |
| C17:C18 | 1.414 |
| C7:N19 | 1.296 |
| N19:C20 | 1.368 |
| C20:C21 | 1.408 |
| C21:C1 | 1.371 |
| C20:C4 | 1.411 |
| C18:C9 | 1.359 |
| C17:C12 | 1.414 |
| C1-H22 | 1.080 |
| C2-H23 | 1.083 |
| C5-H24 | 1.080 |
| C6-H25 | 1.079 |
| C10-H26 | 1.083 |
| C14-H27 | 1.083 |
| C15-H28 | 1.082 |
| C18-H29 | 1.080 |
| C21-H30 | 1.081 |

| angle | value (degrees) |
| --- | --- |
| C2-C1-C21 | 119.2 |
| C1-C2-N3 | 124.1 |
| C2-N3-C4 | 117.1 |
| N3-C4-C5 | 119.0 |
| N3-C4-C20 | 123.2 |
| C5-C4-C20 | 117.8 |
| C4-C5-C6 | 119.3 |
| C5-C6-C7 | 117.7 |
| C6-C7-O8 | 114.6 |
| C6-C7-N19 | 125.6 |
| O8-C7-N19 | 119.7 |
| C7-O8-C9 | 117.5 |
| O8-C9-C10 | 120.0 |
| O8-C9-C18 | 119.7 |

CCO[C@H](O)c1nnn(C(F)(F)[C@@H](C#N)C(=O)O)n1:

| bond | length (Å) |
| --- | --- |
| C1-C2 | 1.513 |
| C2-O3 | 1.437 |
| O3-C4 | 1.414 |
| C4-O5 | 1.386 |
| C4-C6 | 1.495 |
| C6:N7 | 1.356 |
| N7:N8 | 1.300 |
| N8:N9 | 1.332 |
| N9-C10 | 1.457 |
| C10-F11 | 1.330 |
| C10-F12 | 1.325 |
| C10-C13 | 1.543 |
| C13-C14 | 1.459 |
| C14#N15 | 1.154 |
| C13-C16 | 1.537 |
| C16=O17 | 1.193 |
| C16-O18 | 1.337 |
| N9:N19 | 1.330 |
| N19:C6 | 1.316 |
| C1-H20 | 1.089 |
| C1-H21 | 1.089 |
| C1-H22 | 1.088 |
| C2-H23 | 1.087 |
| C2-H24 | 1.090 |
| C4-H25 | 1.090 |
| O5-H26 | 0.964 |
| C13-H27 | 1.090 |
| O18-H28 | 0.973 |

| angle | value (degrees) |
| --- | --- |
| C1-C2-O3 | 111.7 |
| C2-O3-C4 | 113.1 |
| O3-C4-O5 | 112.9 |
| O3-C4-C6 | 103.7 |
| O5-C4-C6 | 112.0 |
| C4-C6-N7 | 122.7 |
| C4-C6-N19 | 123.6 |
| N7-C6-N19 | 112.8 |
| C6-N7-N8 | 106.4 |
| N7-N8-N9 | 105.6 |
| N8-N9-C10 | 121.3 |
| N8-N9-N19 | 114.1 |
| C10-N9-N19 | 120.0 |
| N9-C10-F11 | 108.1 |

CC[C@]12S[C@H](S)NC[C@@H]1CC[C@H]2Cc1ccc(S)cc1SC:

| bond | length (Å) |
| --- | --- |
| C1-C2 | 1.523 |
| C2-C3 | 1.542 |
| C3-S4 | 1.826 |
| S4-C5 | 1.814 |
| C5-S6 | 1.859 |
| C5-N7 | 1.434 |
| N7-C8 | 1.463 |
| C8-C9 | 1.513 |
| C9-C10 | 1.523 |
| C10-C11 | 1.547 |
| C11-C12 | 1.557 |
| C12-C13 | 1.536 |
| C13-C14 | 1.504 |
| C14:C15 | 1.397 |
| C15:C16 | 1.386 |
| C16:C17 | 1.395 |
| C17-S18 | 1.764 |
| C17:C19 | 1.391 |
| C19:C20 | 1.397 |
| C20-S21 | 1.777 |
| S21-C22 | 1.808 |
| C9-C3 | 1.537 |
| C20:C14 | 1.402 |
| C12-C3 | 1.550 |
| C1-H23 | 1.089 |
| C1-H24 | 1.091 |
| C1-H25 | 1.088 |
| C2-H26 | 1.093 |
| C2-H27 | 1.089 |
| C5-H28 | 1.087 |
| S6-H29 | 1.341 |
| N7-H30 | 1.011 |
| C8-H31 | 1.090 |
| C8-H32 | 1.096 |
| C9-H33 | 1.093 |
| C10-H34 | 1.091 |
| C10-H35 | 1.089 |
| C11-H36 | 1.089 |
| C11-H37 | 1.088 |
| C12-H38 | 1.091 |
| C13-H39 | 1.092 |
| C13-H40 | 1.088 |
| C15-H41 | 1.083 |
| C16-H42 | 1.082 |
| S18-H43 | 1.336 |
| C19-H44 | 1.082 |
| C22-H45 | 1.088 |
| C22-H46 | 1.088 |
| C22-H47 | 1.087 |

| angle | value (degrees) |
| --- | --- |
| C1-C2-C3 | 115.1 |
| C2-C3-S4 | 112.3 |
| C2-C3-C9 | 113.0 |
| C2-C3-C12 | 108.1 |
| S4-C3-C9 | 108.3 |
| S4-C3-C12 | 113.6 |
| C9-C3-C12 | 101.2 |
| C3-S4-C5 | 100.4 |
| S4-C5-S6 | 109.0 |
| S4-C5-N7 | 113.3 |
| S6-C5-N7 | 116.0 |
| C5-N7-C8 | 116.4 |
| N7-C8-C9 | 108.4 |
| C8-C9-C10 | 118.6 |

CC[C@]12S[C@@H](S)NC[C@H]1CC[C@H]2Cc1ccc(S)cc1SC:

| bond | length (Å) |
| --- | --- |
| C1-C2 | 1.522 |
| C2-C3 | 1.535 |
| C3-S4 | 1.839 |
| S4-C5 | 1.813 |
| C5-S6 | 1.801 |
| C5-N7 | 1.442 |
| N7-C8 | 1.459 |
| C8-C9 | 1.525 |
| C9-C10 | 1.542 |
| C10-C11 | 1.532 |
| C11-C12 | 1.528 |
| C12-C13 | 1.534 |
| C13-C14 | 1.505 |
| C14:C15 | 1.397 |
| C15:C16 | 1.387 |
| C16:C17 | 1.394 |
| C17-S18 | 1.764 |
| C17:C19 | 1.391 |
| C19:C20 | 1.395 |
| C20-S21 | 1.776 |
| S21-C22 | 1.806 |
| C9-C3 | 1.549 |
| C20:C14 | 1.401 |
| C12-C3 | 1.553 |
| C1-H23 | 1.090 |
| C1-H24 | 1.090 |
| C1-H25 | 1.089 |
| C2-H26 | 1.096 |
| C2-H27 | 1.089 |
| C5-H28 | 1.097 |
| S6-H29 | 1.339 |
| N7-H30 | 1.012 |
| C8-H31 | 1.096 |
| C8-H32 | 1.091 |
| C9-H33 | 1.095 |
| C10-H34 | 1.088 |
| C10-H35 | 1.090 |
| C11-H36 | 1.090 |
| C11-H37 | 1.091 |
| C12-H38 | 1.096 |
| C13-H39 | 1.092 |
| C13-H40 | 1.092 |
| C15-H41 | 1.082 |
| C16-H42 | 1.081 |
| S18-H43 | 1.336 |
| C19-H44 | 1.083 |
| C22-H45 | 1.088 |
| C22-H46 | 1.088 |
| C22-H47 | 1.087 |

| angle | value (degrees) |
| --- | --- |
| C1-C2-C3 | 117.8 |
| C2-C3-S4 | 111.8 |
| C2-C3-C9 | 113.6 |
| C2-C3-C12 | 110.6 |
| S4-C3-C9 | 111.8 |
| S4-C3-C12 | 106.7 |
| C9-C3-C12 | 101.7 |
| C3-S4-C5 | 103.1 |
| S4-C5-S6 | 107.9 |
| S4-C5-N7 | 110.9 |
| S6-C5-N7 | 111.3 |
| C5-N7-C8 | 111.4 |
| N7-C8-C9 | 111.1 |
| C8-C9-C10 | 111.5 |

CN(C)[C@]1(/N=C/c2ccnnc2)C[C@H](N)C[C@@H](C(C)(C)C)C1:

| bond | length (Å) |
| --- | --- |
| C1-N2 | 1.459 |
| N2-C3 | 1.462 |
| N2-C4 | 1.469 |
| C4-N5 | 1.475 |
| N5=C6 | 1.268 |
| C6-C7 | 1.472 |
| C7:C8 | 1.378 |
| C8:C9 | 1.395 |
| C9:N10 | 1.328 |
| N10:N11 | 1.339 |
| N11:C12 | 1.326 |
| C4-C13 | 1.536 |
| C13-C14 | 1.529 |
| C14-N15 | 1.461 |
| C14-C16 | 1.536 |
| C16-C17 | 1.530 |
| C17-C18 | 1.550 |
| C18-C19 | 1.529 |
| C18-C20 | 1.530 |
| C18-C21 | 1.531 |
| C17-C22 | 1.530 |
| C22-C4 | 1.536 |
| C12:C7 | 1.402 |
| C1-H23 | 1.088 |
| C1-H24 | 1.088 |
| C1-H25 | 1.097 |
| C3-H26 | 1.086 |
| C3-H27 | 1.088 |
| C3-H28 | 1.096 |
| C6-H29 | 1.096 |
| C8-H30 | 1.082 |
| C9-H31 | 1.081 |
| C12-H32 | 1.081 |
| C13-H33 | 1.092 |
| C13-H34 | 1.088 |
| C14-H35 | 1.093 |
| N15-H36 | 1.014 |
| N15-H37 | 1.012 |
| C16-H38 | 1.096 |
| C16-H39 | 1.091 |
| C17-H40 | 1.095 |
| C19-H41 | 1.090 |
| C19-H42 | 1.091 |
| C19-H43 | 1.090 |
| C20-H44 | 1.089 |
| C20-H45 | 1.092 |
| C20-H46 | 1.091 |
| C21-H47 | 1.090 |
| C21-H48 | 1.092 |
| C21-H49 | 1.091 |
| C22-H50 | 1.088 |
| C22-H51 | 1.093 |

| angle | value (degrees) |
| --- | --- |
| C1-N2-C3 | 109.2 |
| C1-N2-C4 | 112.7 |
| C3-N2-C4 | 112.8 |
| N2-C4-N5 | 108.2 |
| N2-C4-C13 | 110.9 |
| N2-C4-C22 | 110.3 |
| N5-C4-C13 | 110.5 |
| N5-C4-C22 | 109.5 |
| C13-C4-C22 | 107.4 |
| C4-N5-C6 | 120.5 |
| N5-C6-C7 | 121.0 |
| C6-C7-C8 | 121.7 |
| C6-C7-C12 | 122.0 |
| C8-C7-C12 | 116.3 |

CC[C@H]1C[C@H](CN)C[C@](Br)(CCO)[C@@]1(F)[C@H](C(=O)O)[Si](C)(C)C:

| bond | length (Å) |
| --- | --- |
| C1-C2 | 1.527 |
| C2-C3 | 1.534 |
| C3-C4 | 1.530 |
| C4-C5 | 1.519 |
| C5-C6 | 1.522 |
| C6-N7 | 1.461 |
| C5-C8 | 1.518 |
| C8-C9 | 1.528 |
| C9-Br10 | 1.986 |
| C9-C11 | 1.532 |
| C11-C12 | 1.525 |
| C12-O13 | 1.419 |
| C9-C14 | 1.568 |
| C14-F15 | 1.407 |
| C14-C16 | 1.541 |
| C16-C17 | 1.503 |
| C17=O18 | 1.205 |
| C17-O19 | 1.355 |
| C16-Si20 | 1.940 |
| Si20-C21 | 1.870 |
| Si20-C22 | 1.869 |
| Si20-C23 | 1.860 |
| C14-C3 | 1.549 |
| C1-H24 | 1.089 |
| C1-H25 | 1.089 |
| C1-H26 | 1.091 |
| C2-H27 | 1.087 |
| C2-H28 | 1.089 |
| C3-H29 | 1.095 |
| C4-H30 | 1.091 |
| C4-H31 | 1.092 |
| C5-H32 | 1.096 |
| C6-H33 | 1.097 |
| C6-H34 | 1.093 |
| N7-H35 | 1.011 |
| N7-H36 | 1.012 |
| C8-H37 | 1.096 |
| C8-H38 | 1.087 |
| C11-H39 | 1.090 |
| C11-H40 | 1.090 |
| C12-H41 | 1.087 |
| C12-H42 | 1.093 |
| O13-H43 | 0.959 |
| C16-H44 | 1.090 |
| O19-H45 | 0.967 |
| C21-H46 | 1.091 |
| C21-H47 | 1.090 |
| C21-H48 | 1.092 |
| C22-H49 | 1.092 |
| C22-H50 | 1.087 |
| C22-H51 | 1.091 |
| C23-H52 | 1.090 |
| C23-H53 | 1.092 |
| C23-H54 | 1.089 |

| angle | value (degrees) |
| --- | --- |
| C1-C2-C3 | 112.5 |
| C2-C3-C4 | 111.9 |
| C2-C3-C14 | 116.7 |
| C4-C3-C14 | 110.2 |
| C3-C4-C5 | 111.7 |
| C4-C5-C6 | 111.0 |
| C4-C5-C8 | 108.9 |
| C6-C5-C8 | 110.9 |
| C5-C6-N7 | 110.9 |
| C5-C8-C9 | 115.6 |
| C8-C9-Br10 | 108.1 |
| C8-C9-C11 | 109.7 |
| C8-C9-C14 | 111.0 |
| Br10-C9-C11 | 105.6 |